Computed binding of pairs of molecules (gas phase, best geometry found, against the relaxed molecules far apart, machine-learned potential, ±0.1 kcal/mol)

| pair | binding energy (kcal/mol) | closest contact |
| --- | --- | --- |
| c1cnc[nH]1 with acetaldehyde (CC=O) | 6.8 | H···O 1.96 Å |